Conformers of CN(C[Si](C)(C)C)[C@@H]1CC[C@@](N)(OC(F)(F)F)CCN1, computed (isolated molecules, atoms numbered as in the SMILES, hydrogens last, ±0.4 kJ/mol):

conformer  shape                                                                                                energy above the lowest (kJ/mol)
1          C1-N2-C3-Si4 -176°; N2-C3-Si4-C5 42°; C1-N2-C8-C9 61°; C10-C11-N12-H40 -176°; C10-C11-O13-C14 -47°   0.00
2          C1-N2-C3-Si4 -177°; N2-C3-Si4-C5 162°; C1-N2-C8-C9 61°; C10-C11-N12-H40 -177°; C10-C11-O13-C14 167°  0.51
3          C1-N2-C3-Si4 92°; N2-C3-Si4-C5 62°; C1-N2-C8-C9 -53°; C10-C11-N12-H40 -176°; C10-C11-O13-C14 -154°   2.68
4          C1-N2-C3-Si4 -71°; N2-C3-Si4-C5 87°; C1-N2-C8-C9 -72°; C10-C11-N12-H40 177°; C10-C11-O13-C14 41°     6.26
5          C1-N2-C3-Si4 87°; N2-C3-Si4-C5 -59°; C1-N2-C8-C9 55°; C10-C11-N12-H40 63°; C10-C11-O13-C14 77°       7.55